Distorted molecules: calculated forces (nN, ±0.014) and positions (pm); atoms in the order of the SMILES, hydrogens last

NC(=O)[C@H]1C(=O)N[C@@H]1Cl:

Energy above the relaxed shape: 372 zJ

N1: force (-0.359, 0.029, -0.220); at (62.2, -15.7, 215.1)
C2: force (1.222, -0.248, -1.002); at (86.8, -64.3, 91.2)
O3: force (-0.310, 0.108, 0.239); at (190.4, -117.8, 57.3)
C4: force (-4.312, -0.659, 3.364); at (-30.6, -49.2, -3.3)
C5: force (-1.270, 2.340, 2.814); at (-91.4, 91.9, -9.7)
O6: force (0.294, 0.236, 0.109); at (-141.3, 166.6, 70.1)
N7: force (-4.581, 4.926, 1.453); at (-58.1, 102.7, -141.9)
C8: force (17.517, -4.764, -8.412); at (-28.1, -27.3, -144.4)
Cl9: force (-2.481, -1.081, -0.789); at (-77.6, -138.2, -264.9)
H10: force (-0.013, 0.005, 0.007); at (-15.4, 46.9, 229.5)
H11: force (0.048, -0.052, -0.040); at (137.9, -15.4, 281.0)
H12: force (-0.331, 0.041, 1.249); at (-104.1, -127.6, 13.6)
H13: force (-0.121, -0.401, -0.149); at (-71.5, 175.9, -209.7)
H14: force (-5.303, -0.477, 1.379); at (109.1, -28.3, -176.3)

CC/C=C\[C@H](O)CC(=O)O:

Energy above the relaxed shape: 141 zJ

C1: force (-3.412, 0.066, -2.339); at (-203.6, -6.8, 262.8)
C2: force (4.815, 4.922, 0.845); at (-67.9, -2.5, 206.1)
C3: force (0.754, -1.298, -4.060); at (-28.5, -124.7, 140.4)
C4: force (-0.063, 3.218, -2.886); at (-2.9, -142.5, 10.2)
C5: force (1.400, -4.035, 2.164); at (-2.2, -26.9, -100.3)
O6: force (-0.226, -3.810, 2.496); at (-56.3, -82.8, -215.9)
C7: force (4.389, -1.356, 0.082); at (137.6, 20.9, -122.6)
C8: force (1.439, 1.115, 0.379); at (145.1, 126.0, -229.4)
O9: force (-1.167, 0.044, -0.465); at (53.3, 165.4, -295.7)
O10: force (-0.603, 1.904, -1.674); at (269.9, 177.3, -246.6)
H11: force (0.340, -1.233, 0.690); at (-223.1, -93.5, 321.9)
H12: force (0.835, 0.277, 1.170); at (-278.7, -12.1, 179.4)
H13: force (-0.228, 1.355, 0.618); at (-226.9, 76.9, 324.0)
H14: force (-1.148, -0.413, -1.130); at (5.7, 15.1, 291.0)
H15: force (-1.672, -2.706, 1.854); at (-42.5, 90.4, 138.2)
H16: force (-0.122, -1.865, 2.048); at (-21.5, -213.5, 194.7)
H17: force (-0.143, 0.244, 0.887); at (22.2, -237.5, -37.9)
H18: force (-2.273, 1.586, 0.986); at (-51.9, 60.4, -70.2)
H19: force (-0.434, 3.460, -3.220); at (-65.1, -16.1, -277.7)
H20: force (-1.932, 1.241, 0.948); at (211.1, -59.7, -159.2)
H21: force (-0.672, -0.038, -1.637); at (183.0, 55.8, -25.6)
H22: force (0.125, -2.679, 2.241); at (261.1, 251.4, -315.7)

CC(C)/C=N/C(=O)CCO:

Energy above the relaxed shape: 58 zJ

C1: force (0.011, 0.051, 0.026); at (-246.3, -96.1, -201.9)
C2: force (-0.022, -0.048, 0.005); at (-94.4, -77.0, -198.9)
C3: force (0.007, -0.023, -0.033); at (-50.5, 42.3, -281.8)
C4: force (0.019, 0.038, -0.023); at (-51.0, -67.9, -56.1)
N5: force (0.004, 0.033, 0.055); at (14.4, 30.9, -9.6)
C6: force (-0.037, -0.221, 0.063); at (41.0, 29.9, 128.8)
O7: force (-0.010, 0.012, -0.047); at (-45.8, 11.6, 211.7)
C8: force (-1.750, -9.089, 2.715); at (183.9, 61.8, 164.0)
C9: force (-0.023, -0.171, 0.048); at (211.3, 45.7, 312.4)
O10: force (0.021, 0.013, -0.031); at (136.1, 136.3, 390.4)
H11: force (0.011, -0.021, -0.015); at (-296.3, -7.6, -162.4)
H12: force (-0.013, -0.008, -0.022); at (-280.1, -111.5, -304.2)
H13: force (-0.008, -0.012, 0.002); at (-277.2, -181.9, -142.4)
H14: force (0.005, 0.018, -0.002); at (-49.0, -168.3, -239.0)
H15: force (0.002, 0.005, 0.019); at (-82.0, 29.2, -385.3)
H16: force (-0.005, 0.016, 0.013); at (-95.2, 133.8, -243.5)
H17: force (0.002, 0.005, 0.003); at (57.5, 54.8, -279.3)
H18: force (-0.003, -0.021, 0.017); at (-80.2, -150.7, 9.3)
H19: force (1.832, 9.546, -2.893); at (200.6, 152.2, 136.2)
H20: force (-0.051, -0.141, 0.064); at (249.4, -2.0, 104.1)
H21: force (0.007, 0.012, 0.034); at (191.5, -57.5, 342.7)
H22: force (0.013, 0.008, -0.001); at (316.1, 67.0, 332.6)
H23: force (-0.014, -0.003, 0.002); at (43.9, 112.7, 376.2)